## Conformers (calculated, gas phase, atoms numbered as in the SMILES, hydrogens last, from a machine-learned potential, ±0.4 kJ/mol)

### C=CN1C[C@H](O)CC1=O

conformer	shape	relative energy (kJ/mol)
1	C1-C2-N3-C4 -1°; C4-C5-O6-H16 -172°	0.0
2	C1-C2-N3-C4 2°; C4-C5-O6-H16 -60°	0.1
3	C1-C2-N3-C4 0°; C4-C5-O6-H16 172°	1.8
4	C1-C2-N3-C4 0°; C4-C5-O6-H16 75°	3.1
5	C1-C2-N3-C4 -174°; C4-C5-O6-H16 -61°	13.5

### C=CN1C[C@H](S(C)(=O)=O)CC1=O

conformer	shape	relative energy (kJ/mol)
1	C1-C2-N3-C4 0°; C4-C5-S6-C7 -60°	0.0
2	C1-C2-N3-C4 -1°; C4-C5-S6-C7 176°	2.4
3	C1-C2-N3-C4 0°; C4-C5-S6-C7 62°	5.3
4	C1-C2-N3-C4 -1°; C4-C5-S6-C7 69°	8.6

### C=CN1C[C@H](c2ccccc2)CC1=O

conformer	shape	relative energy (kJ/mol)
1	C1-C2-N3-C4 0°; C4-C5-C6-C7 119°	0.0
2	C1-C2-N3-C4 2°; C4-C5-C6-C7 -65°	1.2
3	C1-C2-N3-C4 0°; C4-C5-C6-C7 37°	3.5
4	C1-C2-N3-C4 175°; C4-C5-C6-C7 -62°	14.3

### CC(=O)[C@H]1CC(=O)N(C(=O)O)C1

conformer	shape	relative energy (kJ/mol)
1	C1-C2-C4-C5 176°; C6-N8-C9-O10 176°; N8-C9-O11-H19 2°; hydrogen bond O11-H···O7 1.70 Å	0.0
2	C1-C2-C4-C5 164°; C6-N8-C9-O10 -176°; N8-C9-O11-H19 -1°; hydrogen bond O11-H···O7 1.71 Å	0.2
3	C1-C2-C4-C5 63°; C6-N8-C9-O10 176°; N8-C9-O11-H19 1°; hydrogen bond O11-H···O7 1.71 Å	2.8
4	C1-C2-C4-C5 82°; C6-N8-C9-O10 -176°; N8-C9-O11-H19 -1°; hydrogen bond O11-H···O7 1.71 Å	3.5
5	C1-C2-C4-C5 -61°; C6-N8-C9-O10 -179°; N8-C9-O11-H19 0°; hydrogen bond O11-H···O7 1.71 Å	5.8

### CC(=O)[C@H]1CC(=O)N(C(C)=O)C1

conformer	shape	relative energy (kJ/mol)
1	C1-C2-C4-C5 177°; C6-N8-C9-C10 -7°	0.0
2	C1-C2-C4-C5 62°; C6-N8-C9-C10 -6°	2.0
3	C1-C2-C4-C5 -60°; C6-N8-C9-C10 3°	4.5
4	C1-C2-C4-C5 -75°; C6-N8-C9-C10 -7°	7.2
5	C1-C2-C4-C5 65°; C6-N8-C9-C10 170°	32.5

### CC(=O)[C@H]1CC(=O)N(C(F)(F)F)C1

conformer	shape	relative energy (kJ/mol)
1	C1-C2-C4-C5 61°; C6-N8-C9-F10 -56°	0.0
2	C1-C2-C4-C5 169°; C6-N8-C9-F10 -57°	1.3
3	C1-C2-C4-C5 76°; C6-N8-C9-F10 -63°	2.9
4	C1-C2-C4-C5 167°; C6-N8-C9-F10 177°	3.4
5	C1-C2-C4-C5 -59°; C6-N8-C9-F10 -64°	5.3